Calculated isomers (gas phase, 298.15 K, from a machine-learned potential, ±0.2 kcal/mol):

**C4H6ClNO**

isomer: ΔH relative to the lowest isomer listed (kcal/mol)
ClC/N=C\[C@H]1CO1: 2.8
ClC/N=C/[C@H]1CO1: 0.0

**C10H17F3N2S**

C[C@]12CC[C@H](C(F)(F)F)[C@@H]1NCS[C@H]2CN: 5.4
C[C@]12CC[C@@H](C(F)(F)F)[C@H]1NCS[C@H]2CN: 2.5
C[C@]12CC[C@H](C(F)(F)F)[C@H]1NCS[C@H]2CN: 2.1
C[C@]12CC[C@H](C(F)(F)F)[C@H]1NCS[C@@H]2CN: 0.0

**C8H16O3Si**

C[Si](C)(C)CC(=O)[C@H](O)[C@@H]1CO1: 1.4
C[Si](C)(C)CC(=O)[C@H](O)[C@H]1CO1: 0.0

**C11H21BrN6O5S**

NC(=O)[C@H]1[C@H]2CCN[C@@]2(Br)CC[C@H]1S(=O)(=O)N[C@@](N)(NO)C(N)=O: 4.1
NC(=O)[C@H]1[C@@H]2CCN[C@@]2(Br)CC[C@@H]1S(=O)(=O)N[C@@](N)(NO)C(N)=O: 3.4
NC(=O)[C@H]1[C@@H]2CCN[C@@]2(Br)CC[C@@H]1S(=O)(=O)N[C@](N)(NO)C(N)=O: 1.1
NC(=O)[C@H]1[C@@H](S(=O)(=O)N[C@](N)(NO)C(N)=O)CC[C@]2(Br)NCC[C@H]12: 0.0